## Geometry and vibrations (computed, isolated molecules, Å, at the energy minimum)

### CO/C(CBr)=N/CC(F)(F)F, C5H7BrF3NO

18
CO/C(CBr)=N/CC(F)(F)F
C 1.89 0.90 1.79
O 1.97 0.49 0.43
C 0.85 -0.05 -0.08
C 1.08 -0.46 -1.50
Br 1.49 -2.36 -1.58
N -0.20 -0.15 0.62
C -1.38 -0.74 0.03
C -2.36 0.33 -0.38
F -2.72 1.11 0.63
F -3.47 -0.23 -0.88
F -1.85 1.12 -1.34
H 2.87 1.28 2.03
H 1.13 1.67 1.91
H 1.63 0.06 2.43
H 1.94 0.05 -1.91
H 0.21 -0.31 -2.13
H -1.20 -1.37 -0.85
H -1.88 -1.35 0.78

Vibrational wavenumbers, cm⁻¹: 39, 40, 68, 78, 111, 187, 209, 247, 279, 305, 392, 409, 477, 537, 542, 561, 656, 696, 750, 843, 853, 897, 986, 1046, 1121, 1165, 1183, 1186, 1196, 1227, 1250, 1299, 1320, 1360, 1419, 1475, 1488, 1492, 1507, 1518, 1730, 3052, 3063, 3117, 3134, 3146, 3179, 3206
Zero-point energy: 3.474 eV
Entropy at 298.15 K (vibrations below 60 cm^-1 counted as 60): 459.8 J/(mol K)
Rotational constants (GHz): 1.021, 0.446, 0.343

### CO/C(CBr)=N\CC(F)(F)F, C5H7BrF3NO

18
CO/C(CBr)=N\CC(F)(F)F
C 1.34 -1.78 -1.38
O 0.83 -0.55 -0.86
C -0.31 -0.55 -0.14
C -1.22 -1.73 -0.17
Br -2.13 -1.86 -1.89
N -0.66 0.46 0.54
C 0.24 1.59 0.53
C -0.24 2.62 1.52
F -1.46 3.08 1.21
F -0.29 2.14 2.76
F 0.59 3.67 1.53
H 0.62 -2.25 -2.05
H 2.23 -1.51 -1.93
H 1.60 -2.46 -0.57
H -1.98 -1.60 0.58
H -0.70 -2.68 -0.03
H 0.27 2.07 -0.45
H 1.26 1.32 0.80

Vibrational wavenumbers, cm⁻¹: 22, 46, 75, 111, 121, 137, 196, 206, 268, 324, 344, 362, 475, 539, 562, 571, 622, 692, 737, 824, 873, 906, 955, 1078, 1120, 1149, 1167, 1182, 1194, 1216, 1243, 1300, 1322, 1344, 1440, 1465, 1476, 1488, 1513, 1519, 1736, 3047, 3050, 3103, 3124, 3131, 3169, 3208
Zero-point energy: 3.456 eV
Entropy at 298.15 K (vibrations below 60 cm^-1 counted as 60): 462.3 J/(mol K)
Rotational constants (GHz): 1.541, 0.302, 0.274

### CO/C(CBr)=N\CCC#N, C6H9BrN2O

19
CO/C(CBr)=N\CCC#N
C 2.14 -0.00 0.78
O 0.79 0.45 0.84
C -0.21 -0.45 0.74
C 0.03 -1.85 1.22
Br 0.30 -1.88 3.15
N -1.36 -0.16 0.29
C -1.54 1.17 -0.27
C -1.41 1.09 -1.80
C -0.09 0.60 -2.19
N 0.96 0.19 -2.47
H 2.75 0.89 0.86
H 2.33 -0.48 -0.18
H 2.36 -0.67 1.61
H 0.91 -2.30 0.78
H -0.85 -2.44 1.01
H -2.55 1.50 -0.04
H -0.83 1.90 0.12
H -2.16 0.40 -2.19
H -1.58 2.07 -2.25

Vibrational wavenumbers, cm⁻¹: 48, 60, 84, 117, 140, 154, 188, 200, 281, 341, 373, 417, 441, 556, 614, 644, 736, 798, 845, 868, 920, 1016, 1060, 1085, 1124, 1153, 1184, 1215, 1240, 1246, 1271, 1331, 1359, 1383, 1471, 1474, 1486, 1514, 1516, 1518, 1719, 2295, 3047, 3065, 3071, 3116, 3122, 3126, 3131, 3168, 3207
Zero-point energy: 4.063 eV
Entropy at 298.15 K (vibrations below 60 cm^-1 counted as 60): 448.1 J/(mol K)
Rotational constants (GHz): 2.060, 0.454, 0.411

### CO/C(CBr)=N\COC(F)(F)F, C5H7BrF3NO2

19
CO/C(CBr)=N\COC(F)(F)F
C 0.04 2.24 1.65
O 0.38 0.97 1.09
C 0.30 0.80 -0.25
C 0.19 1.98 -1.16
Br 1.90 2.92 -1.25
N 0.35 -0.36 -0.76
C 0.47 -1.46 0.15
O 0.42 -2.69 -0.57
C -0.80 -3.22 -0.70
F -1.34 -3.58 0.48
F -0.70 -4.31 -1.45
F -1.68 -2.39 -1.28
H 0.20 2.14 2.72
H 0.68 3.03 1.26
H -1.00 2.48 1.47
H -0.54 2.71 -0.83
H -0.02 1.63 -2.16
H -0.30 -1.45 0.92
H 1.45 -1.46 0.63

Vibrational wavenumbers, cm⁻¹: 22, 30, 52, 68, 123, 126, 155, 202, 250, 267, 305, 339, 427, 469, 510, 566, 601, 630, 658, 691, 739, 828, 867, 906, 1063, 1079, 1099, 1133, 1156, 1181, 1187, 1216, 1243, 1248, 1311, 1329, 1341, 1437, 1476, 1488, 1502, 1513, 1519, 1737, 3047, 3063, 3124, 3125, 3131, 3171, 3208
Zero-point energy: 3.593 eV
Entropy at 298.15 K (vibrations below 60 cm^-1 counted as 60): 481.6 J/(mol K)
Rotational constants (GHz): 1.577, 0.235, 0.218

### CO/C(CBr)=N/C[SiH3], C4H10BrNOSi

18
CO/C(CBr)=N/C[SiH3]
C 0.50 2.42 1.31
O 1.36 1.39 0.83
C 0.75 0.46 0.05
C 1.75 -0.54 -0.43
Br 2.40 -0.05 -2.20
N -0.49 0.50 -0.18
C -1.09 -0.51 -1.03
Si -1.80 -1.89 0.04
H 0.05 2.96 0.48
H -0.28 2.01 1.93
H 1.15 3.08 1.88
H 2.62 -0.56 0.22
H 1.32 -1.53 -0.53
H -1.92 -0.05 -1.57
H -0.41 -0.92 -1.79
H -2.75 -1.33 1.02
H -2.47 -2.90 -0.80
H -0.69 -2.54 0.77

Vibrational wavenumbers, cm⁻¹: 45, 63, 87, 115, 148, 188, 209, 261, 324, 352, 458, 514, 540, 578, 675, 739, 760, 822, 874, 904, 941, 960, 968, 1046, 1096, 1159, 1186, 1222, 1226, 1246, 1257, 1349, 1468, 1482, 1491, 1502, 1508, 1721, 2238, 2250, 2269, 3015, 3057, 3078, 3126, 3135, 3172, 3199
Zero-point energy: 3.721 eV
Entropy at 298.15 K (vibrations below 60 cm^-1 counted as 60): 435.6 J/(mol K)
Rotational constants (GHz): 1.286, 0.688, 0.489

### CO/C(CC#N)=N/CB(O)O, C5H9BN2O3

20
CO/C(CC#N)=N/CB(O)O
C 2.49 0.96 0.95
O 2.24 -0.32 0.37
C 0.98 -0.54 -0.03
C 0.87 -1.92 -0.65
C 0.56 -1.83 -2.08
N 0.32 -1.75 -3.21
N 0.06 0.31 0.13
C -1.30 0.01 -0.33
B -2.31 0.96 0.42
O -1.85 1.95 1.23
O -3.65 0.79 0.24
H 3.55 0.97 1.19
H 1.89 1.09 1.85
H 2.24 1.75 0.24
H 1.81 -2.45 -0.52
H 0.08 -2.49 -0.16
H -1.37 0.19 -1.41
H -1.58 -1.04 -0.18
H -0.88 1.91 1.22
H -4.16 1.44 0.73

Vibrational wavenumbers, cm⁻¹: 30, 42, 59, 89, 117, 194, 205, 237, 256, 287, 350, 387, 436, 438, 459, 505, 592, 594, 707, 721, 813, 870, 886, 928, 961, 1026, 1060, 1083, 1096, 1186, 1213, 1225, 1226, 1265, 1304, 1373, 1407, 1444, 1468, 1473, 1481, 1493, 1511, 1740, 2303, 3008, 3052, 3058, 3078, 3138, 3141, 3176, 3758, 3858
Zero-point energy: 4.204 eV
Entropy at 298.15 K (vibrations below 60 cm^-1 counted as 60): 458.6 J/(mol K)
Rotational constants (GHz): 1.303, 0.711, 0.490